# Heats of reaction, computed (isolated molecules, 298.15 K, ±0.7 kcal/mol)

reaction: reaction enthalpy (kcal/mol) | Gibbs energy of reaction (kcal/mol) | log10 K
CSc1cccc(NCF)c1 + O[N+](=O)[O-] -> CSc1cccc(NCF)c1[N+](=O)[O-] + O: -28.2 | -25.5 | 18.7
CSc1cccc(NCF)c1 + OO -> CS(=O)c1cccc(NCF)c1 + O: -52.1 | -50.2 | 36.8
CSc1cccc(NCF)c1 + ClCl -> CSc1cc(Cl)cc(NCF)c1 + Cl: -30.3 | -29.4 | 21.6
CSc1cccc(NCF)c1 + ClCl -> CSc1cccc(NCF)c1Cl + Cl: -29.1 | -28.1 | 20.6